## Calculated bond lengths and angles of N#Cc1nnsn1 (isolated molecules, atoms numbered as in the SMILES, hydrogens last)

{"bond": "N1#C2", "length_angstrom": 1.156}
{"bond": "C2-C3", "length_angstrom": 1.432}
{"bond": "C3:N4", "length_angstrom": 1.370}
{"bond": "N4:N5", "length_angstrom": 1.292}
{"bond": "N5:S6", "length_angstrom": 1.657}
{"bond": "S6:N7", "length_angstrom": 1.612}
{"bond": "N7:C3", "length_angstrom": 1.320}

{"angle": "N1-C2-C3", "value_degrees": 179.9}
{"angle": "C2-C3-N4", "value_degrees": 120.0}
{"angle": "C2-C3-N7", "value_degrees": 121.9}
{"angle": "N4-C3-N7", "value_degrees": 118.1}
{"angle": "C3-N4-N5", "value_degrees": 110.6}
{"angle": "N4-N5-S6", "value_degrees": 109.3}
{"angle": "N5-S6-N7", "value_degrees": 96.8}
{"angle": "S6-N7-C3", "value_degrees": 105.3}